Deprotonation enthalpies of OCCC1COCc2c1ccc(B(O)O)c2O, computed (gas phase, 298.15 K, from a machine-learned potential, ±0.6 kcal/mol)

| ion formed | atom | deprotonation enthalpy (kcal/mol) |
| --- | --- | --- |
| [O-]B(O)c1ccc2c(c1O)COCC2CCO | O | 341.5 |
| [O-]c1c(B(O)O)ccc2c1COCC2CCO | O | 348.3 |
| [O-]CCC1COCc2c1ccc(B(O)O)c2O | O | 371.2 |